A molecule relaxed and distorted: computed positions (Å); atoms in the order of the SMILES, hydrogens last

# O=CCC(=O)/C=C(/O)CCl

798 meV higher:
17
positions
O 3.331 2.335 -0.154
C 2.266 2.113 -0.595
C 1.876 0.659 -0.983
C 0.387 0.355 -0.460
O -0.523 1.125 -0.902
C 0.201 -0.829 0.321
C -0.945 -1.249 0.802
O -1.005 -2.278 1.623
C -2.183 -0.487 0.389
Cl -3.781 -1.450 0.966
H 1.481 2.814 -0.770
H 2.612 -0.117 -0.677
H 1.762 0.658 -2.116
H 1.147 -1.312 0.694
H -1.941 -2.428 1.876
H -2.309 -0.411 -0.619
H -2.259 0.499 0.867

Relaxed:
17
positions
O 3.310 2.293 -0.145
C 2.238 2.035 -0.627
C 1.825 0.637 -1.032
C 0.418 0.348 -0.543
O -0.497 1.082 -0.897
C 0.248 -0.788 0.344
C -0.962 -1.189 0.794
O -1.024 -2.243 1.611
C -2.248 -0.492 0.419
Cl -3.684 -1.359 1.037
H 1.478 2.813 -0.802
H 2.565 -0.076 -0.680
H 1.789 0.615 -2.125
H 1.115 -1.350 0.659
H -1.953 -2.423 1.814
H -2.344 -0.416 -0.657
H -2.273 0.513 0.828